Isomers (computed, isolated molecules, 298.15 K):

C15H11N3 (±0.012 eV)

| isomer | relative enthalpy (eV) |
| --- | --- |
| C(=C\c1ncc2cccnc2n1)/c1ccccc1 | 0.000 |
| C(=C/c1ncc2cccnc2n1)/c1ccccc1 | 0.271 |

C13H14FN3O2S2 (±0.04 eV)

| isomer | relative enthalpy (eV) |
| --- | --- |
| CN(C)c1cc(O)c(F)cc1SCC(=O)Nc1ccns1 | 0.000 |
| C#C/C=C/c1csc(O[C@@]23[C@@H](F)CO[C@]2(SC)[N@@]3CN)n1 | 3.821 |

C12H16BN3O3 (±0.013 eV)

| isomer | relative enthalpy (eV) |
| --- | --- |
| CC(=O)N/C(=N\C1(C)CC1)c1cc(B(O)O)ccn1 | 0.000 |
| CC(=O)N/C(=N/C1(C)CC1)c1cc(B(O)O)ccn1 | 0.068 |

C13H16 (±0.01 eV)

| isomer | relative enthalpy (eV) |
| --- | --- |
| C(=C\C1CCC1)/Cc1ccccc1 | 0.000 |
| C(=C/C1CCC1)/Cc1ccccc1 | 0.048 |

C12H11FO2 (±0.011 eV)

| isomer | relative enthalpy (eV) |
| --- | --- |
| C=C[C@@H]1COC(=O)[C@H]1c1ccc(F)cc1 | 0.000 |
| C=C[C@@H]1COC(=O)[C@@H]1c1ccc(F)cc1 | 0.058 |

C6H10BrNO2 (±0.009 eV)

| isomer | relative enthalpy (eV) |
| --- | --- |
| CN(C)CC(=O)/C=C(\O)Br | 0.000 |
| CN(C)CC(=O)/C=C(/O)Br | 0.505 |

C13H16O (±0.01 eV)

| isomer | relative enthalpy (eV) |
| --- | --- |
| CC/C=C/C(=O)CCc1ccccc1 | 0.000 |
| CC/C=C\C(=O)CCc1ccccc1 | 0.110 |

C12H19NO (±0.03 eV)

| isomer | relative enthalpy (eV) |
| --- | --- |
| CC(C)(C)[C@@H]1CC[C@H](C#N)[C@@H](C=O)C1 | 0.000 |
| Cc1ccc([C@@H](CN)CCCO)cc1 | 0.035 |
| CC[C@@H](CO)C[C@@H](N)c1ccccc1 | 0.037 |
| COc1ccc(C[C@@H](N)C(C)C)cc1 | 0.267 |
| COc1cccc(NCC(C)(C)C)c1 | 0.296 |
| CC(=O)N/C=C/C=C/C=C/C(C)(C)C | 0.541 |
| CN(C)[C@H]1CC[C@H](c2ccco2)CC1 | 0.886 |
| CN(C)C#C[C@@]12CCC[C@@H]1COCC2 | 2.510 |